Calculated reaction enthalpies from bond strengths (gas phase, 298.15 K, bond dissociation enthalpies in kJ/mol, machine-learned potential, ±2 kJ/mol)

O=C(Cc1cccs1)OO + Br → Brc1cccs1 + CC(=O)OO: ΔH 29.3 kJ/mol
  broken: C-C in O=C(Cc1cccs1)OO 428.7, Br-H in Br 364.7
  formed: C-Br in Brc1cccs1 350.0, C-H in CC(=O)OO 414.1